Spider of single atoms of N, N38, calculated

Start (Å):
N 1.04 1.20 -0.01
N -0.36 1.45 -0.00
N -1.30 0.48 -0.00
N -1.32 -0.61 -0.02
N -0.33 -1.44 0.05
N 0.89 -1.14 -0.00
N 2.87 1.18 0.69
N 3.96 1.70 1.25
N 4.97 2.03 0.11
N 5.83 2.47 -1.08
N 1.13 2.81 0.77
N 1.69 4.07 1.22
N 2.05 5.07 0.08
N 2.34 5.81 -1.06
N -1.12 2.72 0.68
N -1.77 3.89 1.23
N -2.02 4.91 0.15
N -2.54 5.86 -1.20
N -2.75 1.16 0.88
N -4.14 1.73 1.24
N -4.93 1.93 0.12
N -5.85 2.38 -1.13
N -2.71 -1.21 0.71
N -4.06 -1.73 1.18
N -4.96 -2.03 -0.02
N -5.82 -2.47 -1.12
N -1.18 -2.75 0.79
N -1.58 -4.13 1.34
N -2.01 -4.88 0.14
N -2.49 -5.83 -1.03
N 1.17 -2.81 0.74
N 1.61 -4.05 1.26
N 2.09 -4.91 0.09
N 2.47 -5.73 -1.06
N 2.86 -1.26 0.75
N 4.03 -1.54 1.28
N 4.89 -1.91 0.03
N 6.08 -2.37 -1.01

Relaxed: N6 and 16 N2 (nitrogen)
Energy released: 108.9 eV, ±2%

Heated to 2200 K, 1.5 ps at each temperature: 19 N2